**Calculated conformers of NN(CSc1cc(Cl)ncn1)/C(=C/F)c1cncnn1 (gas phase, atoms numbered as in the SMILES, hydrogens last, from a machine-learned potential, ±0.004 eV)**

conformer	shape	relative energy (eV)
1	H21-N1-N2-C3 -148°; N1-N2-C3-S4 -62°; N2-C3-S4-C5 -91°; C3-S4-C5-C6 161°; N1-N2-C12-C13 -118°; hydrogen bond N1-H···N20 2.16 Å	0.000
2	H21-N1-N2-C3 44°; N1-N2-C3-S4 -55°; N2-C3-S4-C5 -90°; C3-S4-C5-C6 173°; N1-N2-C12-C13 6°	0.032
3	H21-N1-N2-C3 154°; N1-N2-C3-S4 71°; N2-C3-S4-C5 110°; C3-S4-C5-C6 -162°; N1-N2-C12-C13 8°	0.120
4	H21-N1-N2-C3 -142°; N1-N2-C3-S4 -71°; N2-C3-S4-C5 170°; C3-S4-C5-C6 -174°; N1-N2-C12-C13 138°; hydrogen bond N1-H···N20 2.26 Å	0.194